Enthalpies of homolysis of CC(=O)CC(O)Br, computed (isolated molecules, 298.15 K, ±0.4 kcal/mol):

bond: radicals formed; enthalpy of homolysis (kcal/mol)
C-C: methyl radical, [CH3] + O=[C]CC(O)Br; 87.7
C-C: acetyl radical, C[C]=O + [CH2]C(O)Br; 83.9
C-C: [CH2]C(C)=O + O[CH]Br; 85.1
C-O: CC(=O)C[CH]Br + hydroxyl radical, [OH]; 99.2
C-Br: CC(=O)C[CH]O + bromine atom, [Br]; 69.0
C-H: [CH2]C(=O)CC(O)Br + hydrogen atom, [H]; 96.4
C-H: CC(=O)[CH]C(O)Br + hydrogen atom, [H]; 95.2
C-H: CC(=O)C[C](O)Br + hydrogen atom, [H]; 96.7
O-H: CC(=O)CC([O])Br + hydrogen atom, [H]; 107.9